Conformers, calculated (isolated molecules, atoms numbered as in the SMILES, hydrogens last, ±0.004 eV)

**CN(/C=C\S(C)(=O)=O)CF**

conformer	shape	energy above the lowest (eV)
1	C1-N2-C3-C4 -167°; C3-C4-S5-C6 77°; C1-N2-C9-F10 75°	0.000
2	C1-N2-C3-C4 -4°; C3-C4-S5-C6 172°; C1-N2-C9-F10 -77°	0.003
3	C1-N2-C3-C4 -19°; C3-C4-S5-C6 86°; C1-N2-C9-F10 -71°	0.017
4	C1-N2-C3-C4 -2°; C3-C4-S5-C6 -93°; C1-N2-C9-F10 -77°	0.043
5	C1-N2-C3-C4 -166°; C3-C4-S5-C6 138°; C1-N2-C9-F10 -50°	0.089

**CN(/C=C\S(C)(=O)=O)Cc1ccc([N+](=O)[O-])cc1**

conformer	shape	energy above the lowest (eV)
1	C1-N2-C3-C4 -15°; C3-C4-S5-C6 -151°; C1-N2-C9-C10 77°; N2-C9-C10-C11 -167°; C12-C13-N14-O15 179°	0.000
2	C1-N2-C3-C4 -179°; C3-C4-S5-C6 -90°; C1-N2-C9-C10 66°; N2-C9-C10-C11 -120°; C12-C13-N14-O15 -1°	0.058
3	C1-N2-C3-C4 178°; C3-C4-S5-C6 -180°; C1-N2-C9-C10 -64°; N2-C9-C10-C11 -67°; C12-C13-N14-O15 2°	0.058
4	C1-N2-C3-C4 -6°; C3-C4-S5-C6 -162°; C1-N2-C9-C10 -67°; N2-C9-C10-C11 148°; C12-C13-N14-O15 179°	0.074

**CN(/C=C\[S@](C)=O)CB(O)O**

conformer	shape	energy above the lowest (eV)
1	C1-N2-C3-C4 -177°; C3-C4-S5-C6 60°; C1-N2-C8-B9 87°; N2-C8-B9-O10 113°; C8-B9-O10-H22 -6°; hydrogen bond O10-H···O7 1.74 Å	0.000
2	C1-N2-C3-C4 -163°; C3-C4-S5-C6 -138°; C1-N2-C8-B9 85°; N2-C8-B9-O10 -13°; C8-B9-O10-H22 175°	0.161
3	C1-N2-C3-C4 -173°; C3-C4-S5-C6 67°; C1-N2-C8-B9 83°; N2-C8-B9-O10 104°; C8-B9-O10-H22 2°; hydrogen bond O10-H···O7 1.73 Å	0.192

**CN(/C=C/[S@](C)=O)CC#N**

conformer	shape	energy above the lowest (eV)
1	C1-N2-C3-C4 149°; C3-C4-S5-C6 117°; C1-N2-C8-C9 -74°	0.000
2	C1-N2-C3-C4 10°; C3-C4-S5-C6 117°; C1-N2-C8-C9 63°	0.004
3	C1-N2-C3-C4 -9°; C3-C4-S5-C6 115°; C1-N2-C8-C9 -62°	0.014
4	C1-N2-C3-C4 -149°; C3-C4-S5-C6 116°; C1-N2-C8-C9 73°	0.018

**CN(/C=C\[S@](C)=O)CC#N**

conformer	shape	energy above the lowest (eV)
1	C1-N2-C3-C4 151°; C3-C4-S5-C6 -124°; C1-N2-C8-C9 -76°	0.000
2	C1-N2-C3-C4 159°; C3-C4-S5-C6 -173°; C1-N2-C8-C9 -72°	0.009
3	C1-N2-C3-C4 4°; C3-C4-S5-C6 -155°; C1-N2-C8-C9 69°	0.041
4	C1-N2-C3-C4 -12°; C3-C4-S5-C6 -124°; C1-N2-C8-C9 -66°	0.089